Heats of reaction (computed, isolated molecules, 298.15 K, ±3 kJ/mol)

| reaction | reaction enthalpy (kJ/mol) | ΔG (kJ/mol) |
| --- | --- | --- |
| COc1nc(N(C)C)cs1 + ClCl (chlorine) ⇌ CN(C)c1csc(OCCl)n1 + Cl (hydrogen chloride) | -120 | -117 |
| COc1nc(N(C)C)cs1 + ClCl (chlorine) ⇌ COc1nc(N(C)C)c(Cl)s1 + Cl (hydrogen chloride) | -91 | -90 |
| COc1nc(N(C)C)cs1 + ClCl (chlorine) ⇌ COc1nc(N(C)CCl)cs1 + Cl (hydrogen chloride) | -141 | -138 |
| COc1nc(N(C)C)cs1 + O[N+](=O)[O-] (nitric acid) ⇌ COc1nc(N(C)C)c([N+](=O)[O-])s1 + O (water) | -109 | -103 |
| NCOC(=O)c1cccc([N+](=O)[O-])c1 + ClCl (chlorine) ⇌ NC(Cl)OC(=O)c1cccc([N+](=O)[O-])c1 + Cl (hydrogen chloride) | -118 | -116 |
| NCOC(=O)c1cccc([N+](=O)[O-])c1 + O[N+](=O)[O-] (nitric acid) ⇌ NCOC(=O)c1cccc([N+](=O)[O-])c1[N+](=O)[O-] + O (water) | -61 | -56 |
| NCOC(=O)c1cccc([N+](=O)[O-])c1 + ClCl (chlorine) ⇌ NCOC(=O)c1ccc(Cl)c([N+](=O)[O-])c1 + Cl (hydrogen chloride) | -87 | -87 |
| NCOC(=O)c1cccc([N+](=O)[O-])c1 + O (water) ⇌ NCO + O=C(O)c1cccc([N+](=O)[O-])c1 | 25 | 17 |
| NCOC(=O)c1cccc([N+](=O)[O-])c1 + ClCl (chlorine) ⇌ NCOC(=O)c1cc(Cl)cc([N+](=O)[O-])c1 + Cl (hydrogen chloride) | -110 | -109 |
| NCOC(=O)c1cccc([N+](=O)[O-])c1 + C (methane) ⇌ Cc1cccc([N+](=O)[O-])c1 + NCOC=O | 43 | 28 |
| NCOC(=O)c1cccc([N+](=O)[O-])c1 + O[N+](=O)[O-] (nitric acid) ⇌ NCOC(=O)c1ccc([N+](=O)[O-])c([N+](=O)[O-])c1 + O (water) | -71 | -67 |
| NCOC(=O)c1cccc([N+](=O)[O-])c1 + 3 [H][H] (hydrogen) ⇌ NCOC(=O)c1cccc(N)c1 + 2 O (water) | -456 | -444 |
| CC(=O)CC1CCC=C1C=O + [H][H] (hydrogen) ⇌ CC(=O)CC1CCC=C1CO | -62 | -22 |
| CC(=O)CC1CCC=C1C=O + CN (methylamine) ⇌ CN=C(C)CC1CCC=C1C=O + O (water) | -1 | 7 |
| CC(=O)CC1CCC=C1C=O + [H][H] (hydrogen) ⇌ CC(O)CC1CCC=C1C=O | -53 | -11 |
| CC(=O)CC1CCC=C1C=O + O (water) ⇌ CC(=O)CC1CCC=C1C(O)O | -26 | 28 |
| CC(=O)CC1CCC=C1C=O + CN (methylamine) ⇌ CN=CC1=CCCC1CC(C)=O + O (water) | -24 | -18 |
| CC(=O)CC1CCC=C1C=O + Br (hydrogen bromide) ⇌ CC(=O)CC1CCC(Br)C1C=O | -54 | -6 |
| CC(=O)CC1CCC=C1C=O + C (methane) ⇌ CC=O (acetaldehyde) + CCC1CCC=C1C=O | 44 | 37 |
| CC(=O)CC1CCC=C1C=O + ClCl (chlorine) ⇌ CC(=O)CC1CC(Cl)C=C1C=O + Cl (hydrogen chloride) | -124 | -120 |
| CC(=O)c1cocc1C(C)=O + CN (methylamine) ⇌ CN=C(C)c1cocc1C(C)=O + O (water) | -6 | -1 |
| CC(=O)c1cocc1C(C)=O + [H][H] (hydrogen) ⇌ CC(=O)c1cocc1C(C)O | -76 | -35 |
| CC(=O)c1cocc1C(C)=O + C#N (hydrogen cyanide) ⇌ CC(=O)c1cocc1C(C)(O)C#N | -57 | -5 |
| CC(=O)c1cocc1C(C)=O + NO (hydroxylamine) ⇌ CC(=O)c1cocc1C(C)=NO + O (water) | -49 | -42 |
| CC(=O)c1cocc1C(C)=O + ClCl (chlorine) ⇌ CC(=O)c1coc(Cl)c1C(C)=O + Cl (hydrogen chloride) | -105 | -102 |
| CC(=O)c1cocc1C(C)=O + CO (methanol) ⇌ COC(C)(O)c1cocc1C(C)=O | -47 | 12 |
| CC(=O)c1cocc1C(C)=O + O[N+](=O)[O-] (nitric acid) ⇌ CC(=O)c1coc([N+](=O)[O-])c1C(C)=O + O (water) | -89 | -82 |
| CC(=O)c1cocc1C(C)=O + ClCl (chlorine) ⇌ CC(=O)c1cocc1C(=O)CCl + Cl (hydrogen chloride) | -110 | -105 |